## Conformers of CC(=O)N/C=C/[C@H](C=O)c1ccco1, calculated (isolated molecules, atoms numbered as in the SMILES, hydrogens last, ±0.004 eV)

conformer	shape	relative energy (eV)
1	C1-C2-N4-C5 -179°; C2-N4-C5-C6 179°; C5-C6-C7-C8 -123°; C6-C7-C8-O9 0°; C6-C7-C10-C11 -119°	0.000
2	C1-C2-N4-C5 177°; C2-N4-C5-C6 -179°; C5-C6-C7-C8 -122°; C6-C7-C8-O9 1°; C6-C7-C10-C11 -119°	0.000
3	C1-C2-N4-C5 179°; C2-N4-C5-C6 179°; C5-C6-C7-C8 -131°; C6-C7-C8-O9 2°; C6-C7-C10-C11 2°	0.012
4	C1-C2-N4-C5 179°; C2-N4-C5-C6 178°; C5-C6-C7-C8 139°; C6-C7-C8-O9 4°; C6-C7-C10-C11 55°	0.019
5	C1-C2-N4-C5 178°; C2-N4-C5-C6 -180°; C5-C6-C7-C8 -105°; C6-C7-C8-O9 -124°; C6-C7-C10-C11 -132°	0.032